Effects of one substituent (computed, gas phase, 298.15 K, from a machine-learned potential, ±2 kJ/mol):

Bond dissociation enthalpy:

{"substituent": "tert-butyl", "molecule": "CC(C)(C)CNC(=O)c1cccc([N+](=O)[O-])c1", "product": "CC(C)(C)C[N]C(=O)c1cccc([N+](=O)[O-])c1 + [H]", "bond_dissociation_enthalpy_kj_per_mol": 444}
{"substituent": "cyclopropyl", "molecule": "O=C(NCC1CC1)c1cccc([N+](=O)[O-])c1", "product": "O=C([N]CC1CC1)c1cccc([N+](=O)[O-])c1 + [H]", "bond_dissociation_enthalpy_kj_per_mol": 446}
{"substituent": "H", "molecule": "CNC(=O)c1cccc([N+](=O)[O-])c1", "product": "C[N]C(=O)c1cccc([N+](=O)[O-])c1 + [H]", "bond_dissociation_enthalpy_kj_per_mol": 446}
{"substituent": "amino", "molecule": "NCNC(=O)c1cccc([N+](=O)[O-])c1", "product": "NC[N]C(=O)c1cccc([N+](=O)[O-])c1 + [H]", "bond_dissociation_enthalpy_kj_per_mol": 448}
{"substituent": "ethynyl", "molecule": "C#CCNC(=O)c1cccc([N+](=O)[O-])c1", "product": "C#CC[N]C(=O)c1cccc([N+](=O)[O-])c1 + [H]", "bond_dissociation_enthalpy_kj_per_mol": 451}
{"substituent": "trifluoromethyl", "molecule": "O=C(NCC(F)(F)F)c1cccc([N+](=O)[O-])c1", "product": "O=C([N]CC(F)(F)F)c1cccc([N+](=O)[O-])c1 + [H]", "bond_dissociation_enthalpy_kj_per_mol": 452}
{"substituent": "formyl", "molecule": "O=CCNC(=O)c1cccc([N+](=O)[O-])c1", "product": "O=CC[N]C(=O)c1cccc([N+](=O)[O-])c1 + [H]", "bond_dissociation_enthalpy_kj_per_mol": 457}
{"substituent": "nitro", "molecule": "O=C(NC[N+](=O)[O-])c1cccc([N+](=O)[O-])c1", "product": "O=C([N]C[N+](=O)[O-])c1cccc([N+](=O)[O-])c1 + [H]", "bond_dissociation_enthalpy_kj_per_mol": 460}

{"substituent": "benzyl", "molecule": "Oc1c[nH]c2cc(Cc3ccccc3)ccc12", "product": "Oc1c[nH]c2cc(Cc3ccccc3)c[c]c12 + [H]", "bond_dissociation_enthalpy_kj_per_mol": 470}
{"substituent": "cyclopropyl", "molecule": "Oc1c[nH]c2cc(C3CC3)ccc12", "product": "Oc1c[nH]c2cc(C3CC3)c[c]c12 + [H]", "bond_dissociation_enthalpy_kj_per_mol": 470}
{"substituent": "methyl", "molecule": "Cc1ccc2c(O)c[nH]c2c1", "product": "Cc1c[c]c2c(O)c[nH]c2c1 + [H]", "bond_dissociation_enthalpy_kj_per_mol": 470}
{"substituent": "aminomethyl", "molecule": "NCc1ccc2c(O)c[nH]c2c1", "product": "NCc1c[c]c2c(O)c[nH]c2c1 + [H]", "bond_dissociation_enthalpy_kj_per_mol": 470}
{"substituent": "amino", "molecule": "Nc1ccc2c(O)c[nH]c2c1", "product": "Nc1c[c]c2c(O)c[nH]c2c1 + [H]", "bond_dissociation_enthalpy_kj_per_mol": 471}
{"substituent": "ethynyl", "molecule": "C#Cc1ccc2c(O)c[nH]c2c1", "product": "C#Cc1c[c]c2c(O)c[nH]c2c1 + [H]", "bond_dissociation_enthalpy_kj_per_mol": 472}
{"substituent": "methoxycarbonyl", "molecule": "COC(=O)c1ccc2c(O)c[nH]c2c1", "product": "COC(=O)c1c[c]c2c(O)c[nH]c2c1 + [H]", "bond_dissociation_enthalpy_kj_per_mol": 472}
{"substituent": "trifluoromethyl", "molecule": "Oc1c[nH]c2cc(C(F)(F)F)ccc12", "product": "Oc1c[nH]c2cc(C(F)(F)F)c[c]c12 + [H]", "bond_dissociation_enthalpy_kj_per_mol": 473}

Deprotonation enthalpy:

{"substituent": "nitro", "molecule": "C#CCCCC[N+](=O)[O-]", "product": "C#CCCC[CH-][N+](=O)[O-]", "deprotonation_enthalpy_kj_per_mol": 1474}
{"substituent": "formyl", "molecule": "C#CCCCCC=O", "product": "C#CCCC[CH-]C=O", "deprotonation_enthalpy_kj_per_mol": 1509}
{"substituent": "acetyl", "molecule": "C#CCCCCC(C)=O", "product": "C#CCCC[CH-]C(C)=O", "deprotonation_enthalpy_kj_per_mol": 1518}
{"substituent": "carboxy", "molecule": "C#CCCCCC(=O)O", "product": "C#CCCC[CH-]C(=O)O", "deprotonation_enthalpy_kj_per_mol": 1521}
{"substituent": "methylsulfonyl", "molecule": "C#CCCCCS(C)(=O)=O", "product": "C#CCCC[CH-]S(C)(=O)=O", "deprotonation_enthalpy_kj_per_mol": 1528}
{"substituent": "methoxycarbonyl", "molecule": "C#CCCCCC(=O)OC", "product": "C#CCCC[CH-]C(=O)OC", "deprotonation_enthalpy_kj_per_mol": 1544}
{"substituent": "carbamoyl", "molecule": "C#CCCCCC(N)=O", "product": "C#CCCC[CH-]C(N)=O", "deprotonation_enthalpy_kj_per_mol": 1545}
{"substituent": "cyano", "molecule": "C#CCCCCC#N", "product": "C#CCCC[CH-]C#N", "deprotonation_enthalpy_kj_per_mol": 1550}